Distorted molecules, calculated forces (meV/Å, ±9) and positions (Å). Atoms in the order of the SMILES, hydrogens last

COc1ccc(/C=C/C=C\C=C/Cl)cc1

Energy above the relaxed shape: 2098 meV

Forces:
C1 -289 -2065 -307
O2 570 -203 -2582
C3 -999 1914 4920
C4 -295 -2474 -1704
C5 -113 1565 1370
C6 1716 -1156 -2299
C7 1739 1510 -2867
C8 -1172 -4288 1140
C9 -3333 6568 6700
C10 -126 -2128 -701
C11 1429 1265 -1100
C12 -66 -3790 -1026
Cl13 115 361 -180
C14 -240 -1964 -950
C15 1011 6284 -1641
H16 750 1074 1934
H17 -511 624 5
H18 -758 43 288
H19 219 -466 -134
H20 -44 -909 -492
H21 -27 780 373
H22 -672 946 1276
H23 2453 -4270 -5000
H24 253 1203 161
H25 59 408 -450
H26 -1029 1968 2113
H27 -1070 -299 1998
H28 428 -2502 -843

Positions:
C1 2.279 4.441 -2.685
O2 1.611 4.083 -1.403
C3 1.245 2.756 -1.362
C4 1.618 1.771 -2.150
C5 1.146 0.444 -1.841
C6 0.398 0.172 -0.669
C7 0.066 -1.243 -0.412
C8 -0.638 -1.647 0.587
C9 -0.900 -3.134 0.711
C10 -1.637 -3.611 1.756
C11 -2.259 -2.913 2.871
C12 -2.962 -3.397 3.859
Cl13 -3.324 -5.124 4.007
C14 0.144 1.228 0.216
C15 0.549 2.434 -0.085
H16 1.699 4.046 -3.627
H17 2.467 5.492 -2.679
H18 3.292 3.974 -2.749
H19 2.147 2.004 -3.058
H20 1.494 -0.324 -2.478
H21 0.410 -2.007 -1.139
H22 -1.040 -0.986 1.278
H23 -0.558 -3.675 0.014
H24 -1.844 -4.718 1.735
H25 -2.078 -1.863 3.027
H26 -3.449 -2.945 4.616
H27 -0.418 1.042 1.054
H28 0.317 3.436 0.500

O=C[C@@H](COc1ccccc1)Oc1ccccc1

Energy above the relaxed shape: 3748 meV

Forces:
O1 -39 67 -17
C2 126 -92 68
C3 10 86 -114
C4 -230 -288 1116
O5 962 43 1384
C6 -10910 -1432 -10638
C7 -1595 -1755 5489
C8 -605 -589 1736
C9 269 71 91
C10 1955 420 1189
C11 10051 3312 719
O12 -86 -76 -133
C13 86 87 128
C14 -22 -24 -40
C15 17 6 16
C16 -17 -36 -21
C17 -9 17 -13
C18 6 -4 -14
H19 3 3 -5
H20 -28 -21 -51
H21 124 -6 -203
H22 61 138 -174
H23 300 250 -674
H24 89 -5 173
H25 -14 6 -44
H26 90 -7 173
H27 -590 -164 -165
H28 5 -3 10
H29 -7 -8 -5
H30 -1 6 4
H31 0 0 1
H32 1 -5 15

Positions:
O1 -1.364 2.769 -0.693
C2 -1.273 1.571 -0.618
C3 0.011 0.834 -0.980
C4 0.995 0.955 0.160
O5 0.334 0.518 1.329
C6 1.269 0.510 2.836
C7 0.377 0.033 3.611
C8 1.022 -0.011 4.835
C9 2.344 0.417 4.955
C10 3.006 0.891 3.834
C11 2.370 0.944 2.593
O12 -0.228 -0.540 -1.191
C13 -0.957 -0.889 -2.295
C14 -1.205 -2.254 -2.435
C15 -1.927 -2.715 -3.523
C16 -2.411 -1.824 -4.479
C17 -2.162 -0.469 -4.331
C18 -1.435 0.012 -3.242
H19 -2.099 0.933 -0.263
H20 0.450 1.305 -1.865
H21 1.869 0.334 -0.047
H22 1.299 2.001 0.254
H23 -0.645 -0.296 3.500
H24 0.493 -0.384 5.701
H25 2.845 0.380 5.911
H26 4.031 1.228 3.912
H27 2.907 1.320 1.736
H28 -0.821 -2.929 -1.684
H29 -2.113 -3.775 -3.625
H30 -2.974 -2.186 -5.327
H31 -2.533 0.233 -5.064
H32 -1.258 1.074 -3.157

C#CCCC(C)=N

Energy above the relaxed shape: 1110 meV

Forces:
C1 67 -514 4
C2 68 3101 -947
C3 -3023 -2169 1845
C4 512 3355 699
C5 2464 1482 -5395
C6 -2313 -2374 2416
N7 -1033 -1609 2426
H8 312 -1110 -64
H9 1047 250 -590
H10 955 -224 -424
H11 -1973 -1736 -293
H12 1366 -56 689
H13 -331 943 330
H14 1737 1541 -208
H15 -328 69 -633
H16 473 -952 147

Positions:
C1 1.295 -3.062 -1.581
C2 0.896 -1.952 -1.420
C3 0.551 -0.490 -1.348
C4 0.034 -0.357 0.095
C5 -0.445 1.074 0.485
C6 -0.818 1.407 1.823
N7 -0.329 1.976 -0.515
H8 1.621 -4.026 -1.764
H9 1.291 0.252 -1.471
H10 -0.367 -0.245 -1.919
H11 -0.714 -0.978 0.445
H12 0.782 -0.618 0.796
H13 -1.158 2.409 1.857
H14 -1.730 0.686 2.094
H15 -0.047 1.220 2.599
H16 -0.694 2.918 -0.244